Reaction enthalpies from bond strengths, computed (gas phase, 298.15 K, bond dissociation enthalpies in kcal/mol, from a machine-learned potential, ±0.5 kcal/mol)

FC(F)(F)c1ccc(CN=C=S)cc1 + CCl → CC(F)(F)F + S=C=NCc1ccc(Cl)cc1; broken C-C in FC(F)(F)c1ccc(CN=C=S)cc1 110.2, C-Cl in CCl 83.6; formed C-C in CC(F)(F)F 102.9, C-Cl in S=C=NCc1ccc(Cl)cc1 96.8; ΔH 193.8 - 199.7 = -5.9 kcal/mol

FC(F)CN=C=S + Cl → FC(Cl)CN=C=S + F; broken C-F in FC(F)CN=C=S 120.2, Cl-H in Cl 103.0; formed C-Cl in FC(Cl)CN=C=S 85.2, F-H in F 136.3; ΔH 223.2 - 221.5 = 1.7 kcal/mol

N#CCCN=C=S + F → FCN=C=S + CC#N; broken C-C in N#CCCN=C=S 72.0, F-H in F 136.3; formed C-F in FCN=C=S 102.8, C-H in CC#N 96.3; ΔH 208.3 - 199.1 = 9.2 kcal/mol